**Bond strengths of Nc1cncc(O)c1 (calculated, gas phase, 298.15 K, ±0.5 kcal/mol)**

bond: radicals formed; bond dissociation enthalpy (kcal/mol)
C-N: amino radical ([NH2]) + Oc1c[c]cnc1; 104.4
C-O: Nc1c[c]cnc1 + hydroxyl radical ([OH]); 111.3
N-H: [NH]c1cncc(O)c1 + hydrogen atom ([H]); 91.4
C-H: Nc1[c]ncc(O)c1 + hydrogen atom ([H]); 107.5
C-H: Nc1cn[c]c(O)c1 + hydrogen atom ([H]); 107.2
O-H: Nc1cncc([O])c1 + hydrogen atom ([H]); 87.3
C-H: Nc1[c]c(O)cnc1 + hydrogen atom ([H]); 114.3